Calculated tautomers (isolated molecules, 298.15 K, machine-learned potential, ±1.7 kJ/mol)

tautomer A: tautomer B, ΔH (A to B) (kJ/mol), ΔG (A to B) (kJ/mol), B at equilibrium (%)
CC(CBr)C(=O)N=[N+]=[N-]: CC(CBr)=C(O)N=[N+]=[N-], 75, 71, <1